Electron affinities of radicals, calculated (isolated molecules, 298.15 K, ±2 kJ/mol):

radical: anion, electron affinity (kJ/mol)
COc1cccc(C[NH])c1: COc1cccc(C[NH-])c1, 106
COc1cccc([NH])c1: COc1cccc([NH-])c1, 159